**Calculated bond dissociation enthalpies (gas phase, 298.15 K, some bonds left out, from a machine-learned potential, ±0.02 eV)**

COC(=O)N1CCOC(Cl)C1:

| bond | radicals formed | bond dissociation enthalpy (eV) |
| --- | --- | --- |
| C-H | [CH2]OC(=O)N1CCOC(Cl)C1 + hydrogen atom ([H]) | 4.292 |
| C-H | COC(=O)N1C[CH]OC(Cl)C1 + hydrogen atom ([H]) | 4.274 |
| C-O | methoxy radical (C[O]) + O=[C]N1CCOC(Cl)C1 | 4.271 |
| C-N | CO[C]=O + ClC1C[N]CCO1 | 4.215 |
| C-H | COC(=O)N1CCO[C](Cl)C1 + hydrogen atom ([H]) | 4.206 |
| C-H | COC(=O)N1[CH]COC(Cl)C1 + hydrogen atom ([H]) | 4.086 |
| C-H | COC(=O)N1[CH]C(Cl)OCC1 + hydrogen atom ([H]) | 3.968 |
| C-O | methyl radical ([CH3]) + [O]C(=O)N1CCOC(Cl)C1 | 3.738 |
| C-Cl | COC(=O)N1C[CH]OCC1 + chlorine atom ([Cl]) | 3.661 |

CCc1c[nH]c2cc(C=O)ccc12:

| bond | radicals formed | bond dissociation enthalpy (eV) |
| --- | --- | --- |
| C-H | CCc1[c][nH]c2cc(C=O)ccc12 + hydrogen atom ([H]) | 5.159 |
| C-H | CCc1c[nH]c2[c]c(C=O)ccc12 + hydrogen atom ([H]) | 4.957 |
| C-H | CCc1c[nH]c2cc(C=O)[c]cc12 + hydrogen atom ([H]) | 4.930 |
| C-H | CCc1c[nH]c2cc(C=O)c[c]c12 + hydrogen atom ([H]) | 4.906 |
| C-C | ethyl radical ([CH2]C) + O=Cc1ccc2[c]c[nH]c2c1 | 4.758 |
| C-H | [CH2]Cc1c[nH]c2cc(C=O)ccc12 + hydrogen atom ([H]) | 4.400 |
| C-C | CCc1c[nH]c2c[c]ccc12 + formyl radical ([CH]=O) | 4.381 |
| N-H | CCC1=C[N]c2cc(C=O)ccc21 + hydrogen atom ([H]) | 3.967 |
| C-H | CCc1c[nH]c2cc([C]=O)ccc12 + hydrogen atom ([H]) | 3.935 |
| C-H | C[CH]c1c[nH]c2cc(C=O)ccc12 + hydrogen atom ([H]) | 3.782 |
| C-C | methyl radical ([CH3]) + [CH2]c1c[nH]c2cc(C=O)ccc12 | 3.356 |

FCc1cnc[nH]1:

| bond | radicals formed | bond dissociation enthalpy (eV) |
| --- | --- | --- |
| C-H | FCc1cn[c][nH]1 + hydrogen atom ([H]) | 5.065 |
| C-C | [CH2]F + [c]1cnc[nH]1 | 4.859 |
| C-F | fluorine atom ([F]) + [CH2]c1cnc[nH]1 | 4.245 |
| N-H | FCC1=CN=C[N]1 + hydrogen atom ([H]) | 4.122 |
| C-H | F[CH]c1cnc[nH]1 + hydrogen atom ([H]) | 3.829 |

CC(=O)C1CC(C(C)(C)CC(=O)O)C1:

| bond | radicals formed | bond dissociation enthalpy (eV) |
| --- | --- | --- |
| C-O | CC(=O)C1CC(C(C)(C)C[C]=O)C1 + hydroxyl radical ([OH]) | 4.715 |
| O-H | CC(=O)C1CC(C(C)(C)CC([O])=O)C1 + hydrogen atom ([H]) | 4.708 |
| C-H | [CH2]C(C)(CC(=O)O)C1CC(C(C)=O)C1 + hydrogen atom ([H]) | 4.449 |
| C-H | CC(=O)C1[CH]C(C(C)(C)CC(=O)O)C1 + hydrogen atom ([H]) | 4.355 |
| C-H | [CH2]C(=O)C1CC(C(C)(C)CC(=O)O)C1 + hydrogen atom ([H]) | 4.176 |
| C-H | CC(=O)C1C[C](C(C)(C)CC(=O)O)C1 + hydrogen atom ([H]) | 4.162 |
| C-H | CC(=O)C1CC(C(C)(C)[CH]C(=O)O)C1 + hydrogen atom ([H]) | 4.104 |
| C-C | [CH2]C(C)(C)C1CC(C(C)=O)C1 + O=[C]O | 4.011 |
| C-H | CC(=O)[C]1CC(C(C)(C)CC(=O)O)C1 + hydrogen atom ([H]) | 3.965 |
| C-C | CC(=O)C1C[CH]C1 + C[C](C)CC(=O)O | 3.778 |
| C-C | C[C](CC(=O)O)C1CC(C(C)=O)C1 + methyl radical ([CH3]) | 3.758 |
| C-C | acetyl radical (C[C]=O) + CC(C)(CC(=O)O)C1C[CH]C1 | 3.698 |
| C-C | methyl radical ([CH3]) + CC(C)(CC(=O)O)C1CC([C]=O)C1 | 3.666 |
| C-C | C[C](C)C1CC(C(C)=O)C1 + [CH2]C(=O)O | 3.587 |